**Calculated bond dissociation enthalpy by substituent (isolated molecules, 298.15 K, ±1.8 kJ/mol)**

| substituent | molecule | product | bond dissociation enthalpy (kJ/mol) |
| --- | --- | --- | --- |
| phenyl | ClCCc1ccccc1 | ClC[CH]c1ccccc1 + [H] | 369.9 |
| formyl | O=CCCCl | O=C[CH]CCl + [H] | 385.7 |
| 2-hydroxyethyl | OCCCCCl | OCC[CH]CCl + [H] | 406.7 |
| isopropyl | CC(C)CCCl | CC(C)[CH]CCl + [H] | 411.5 |
| 2-oxopropyl | CC(=O)CCCCl | CC(=O)C[CH]CCl + [H] | 415.7 |
| hydroxymethyl | OCCCCl | OC[CH]CCl + [H] | 416.7 |
| methoxymethyl | COCCCCl | COC[CH]CCl + [H] | 416.7 |
| trifluoromethyl | FC(F)(F)CCCl | FC(F)(F)[CH]CCl + [H] | 429.9 |

| substituent | molecule | product | bond dissociation enthalpy (kJ/mol) |
| --- | --- | --- | --- |
| carboxy | CC(=O)CC(=O)CC(=O)O | CC(=O)[CH]C(=O)CC(=O)O + [H] | 383.0 |
| mercapto | CC(=O)CC(=O)CS | CC(=O)[CH]C(=O)CS + [H] | 383.6 |
| H | CC(=O)CC(C)=O | CC(=O)[CH]C(C)=O + [H] | 384.3 |
| hydroxymethyl | CC(=O)CC(=O)CCO | CC(=O)[CH]C(=O)CCO + [H] | 384.3 |
| benzyl | CC(=O)CC(=O)CCc1ccccc1 | CC(=O)[CH]C(=O)CCc1ccccc1 + [H] | 385.4 |
| cyclopropyl | CC(=O)CC(=O)CC1CC1 | CC(=O)[CH]C(=O)CC1CC1 + [H] | 385.8 |
| methylsulfonyl | CC(=O)CC(=O)CS(C)(=O)=O | CC(=O)[CH]C(=O)CS(C)(=O)=O + [H] | 386.3 |
| trifluoromethyl | CC(=O)CC(=O)CC(F)(F)F | CC(=O)[CH]C(=O)CC(F)(F)F + [H] | 387.6 |

| substituent | molecule | product | bond dissociation enthalpy (kJ/mol) |
| --- | --- | --- | --- |
| ethyl | CCCNCOC | CCC[NH] + [CH2]OC | 350.3 |
| methyl | CCNCOC | CC[NH] + [CH2]OC | 351.0 |
| amino | COCNCN | [CH2]OC + [NH]CN | 351.4 |
| vinyl | C=CCNCOC | C=CC[NH] + [CH2]OC | 354.2 |
| methoxy | COCNCOC | [CH2]OC + COC[NH] | 354.3 |
| trifluoromethyl | COCNCC(F)(F)F | [CH2]OC + [NH]CC(F)(F)F | 358.8 |
| fluoro | COCNCF | [CH2]OC + [NH]CF | 359.5 |
| acetamido | COCNCNC(C)=O | [CH2]OC + CC(=O)NC[NH] | 361.1 |